Bonds broken and formed (computed, gas phase, 298.15 K, bond dissociation enthalpies in kJ/mol, from a machine-learned potential, ±2 kJ/mol)

C=CC1CCC(F)C1 + CCl -> CC1CCC(F)C1 + C=CCl
Broken: C-C in C=CC1CCC(F)C1 408.8, C-Cl in CCl 349.7
Formed: C-C in CC1CCC(F)C1 363.0, C-Cl in C=CCl 396.0
ΔH = 758.5 - 759.0 = -0.5 kJ/mol

CC(=O)N(C)CC(F)(F)F + F -> CF + CN(C=O)CC(F)(F)F
Broken: C-C in CC(=O)N(C)CC(F)(F)F 365.5, F-H in F 570.3
Formed: C-F in CF 461.5, C-H in CN(C=O)CC(F)(F)F 397.7
ΔH = 935.8 - 859.2 = 76.6 kJ/mol

CSc1ccc(C(=O)O)cc1 + F -> CF + O=C(O)c1ccc(S)cc1
Broken: C-S in CSc1ccc(C(=O)O)cc1 288.8, F-H in F 570.3
Formed: C-F in CF 461.5, S-H in O=C(O)c1ccc(S)cc1 342.6
ΔH = 859.1 - 804.1 = 55.0 kJ/mol